**Conformers, computed (gas phase, atoms numbered as in the SMILES, hydrogens last, ±0.004 eV)**

C#C[C@]1(C)NCC[C@H]2CC[C@@H](F)C[C@@H]2[C@@H]1S(N)(=O)=O

conformer: shape | relative energy (eV)
1: C14-C15-S16-N17 146°; C15-S16-N17-H39 -143°; C7 on C8 equatorial; F12 on C11 axial; C15 on C14 equatorial | 0.000
2: C14-C15-S16-N17 177°; C15-S16-N17-H39 -134°; C7 on C8 equatorial; F12 on C11 axial; C15 on C14 equatorial | 0.049
3: C14-C15-S16-N17 155°; C15-S16-N17-H39 95°; C7 on C8 equatorial; F12 on C11 axial; C15 on C14 equatorial | 0.088
4: C14-C15-S16-N17 -66°; C15-S16-N17-H39 -95°; C7 on C8 equatorial; F12 on C11 axial; C15 on C14 equatorial | 0.109
5: C14-C15-S16-N17 -108°; C15-S16-N17-H39 -97°; C7 on C8 equatorial; F12 on C11 axial; C15 on C14 equatorial | 0.134

C#C[C@]1(C)NCC[C@@H]2CC[C@H](F)C[C@@H]2[C@H]1S(N)(=O)=O

1: C14-C15-S16-N17 -64°; C15-S16-N17-H39 -108°; C7 on C8 axial; F12 on C11 equatorial; C15 on C14 equatorial | 0.000
2: C14-C15-S16-N17 177°; C15-S16-N17-H39 -135°; C7 on C8 axial; F12 on C11 equatorial; C15 on C14 equatorial | 0.054
3: C14-C15-S16-N17 -92°; C15-S16-N17-H39 141°; C7 on C8 equatorial; F12 on C11 axial; C15 on C14 axial | 0.184
4: C14-C15-S16-N17 -67°; C15-S16-N17-H39 -110° | 0.191
5: C14-C15-S16-N17 39°; C15-S16-N17-H39 122° | 0.207

C#C[C@]1(C)O[C@H](C(F)(F)F)[C@@H]2[C@@H](S)CN(C=O)[C@]2(C(=O)NC)O1

1: O5-C6-C7-F8 -49°; C11-C12-S13-H31 46°; C14-N15-C16-O17 -180°; N15-C18-C19-O20 58°; C18-C19-N21-C22 173° | 0.000
2: O5-C6-C7-F8 -175°; C11-C12-S13-H31 -84°; C14-N15-C16-O17 169°; N15-C18-C19-O20 55°; C18-C19-N21-C22 172° | 0.081
3: O5-C6-C7-F8 -176°; C11-C12-S13-H31 68°; C14-N15-C16-O17 -4°; N15-C18-C19-O20 59°; C18-C19-N21-C22 178° | 0.082
4: O5-C6-C7-F8 66°; C11-C12-S13-H31 -77°; C14-N15-C16-O17 9°; N15-C18-C19-O20 -175°; C18-C19-N21-C22 176° | 0.150
5: O5-C6-C7-F8 -174°; C11-C12-S13-H31 60°; C14-N15-C16-O17 -172°; N15-C18-C19-O20 114°; C18-C19-N21-C22 180°; C2 on C3 equatorial; C4 on C3 axial; C7 on C6 equatorial; C12 on C11 axial; N15 on C18 equatorial; C19 on C18 axial; hydrogen bond N21-H···O17 1.85 Å | 0.216

C#C[C@]1(/C=C/[C@@H]2Cc3cccnc3C2)CCC[C@@H]([Si](C)(C)C)C1

1: C2-C3-C4-C5 0°; C4-C5-C6-C7 -120°; C17-C18-Si19-C20 -58°; C2 on C3 axial; C4 on C3 equatorial; Si19 on C18 equatorial | 0.000
2: C2-C3-C4-C5 3°; C4-C5-C6-C7 -117°; C17-C18-Si19-C20 -178°; C2 on C3 axial; C4 on C3 equatorial; Si19 on C18 equatorial | 0.001
3: C2-C3-C4-C5 1°; C4-C5-C6-C7 -6°; C17-C18-Si19-C20 -55°; C2 on C3 axial; C4 on C3 equatorial; Si19 on C18 equatorial | 0.037
4: C2-C3-C4-C5 -120°; C4-C5-C6-C7 -119°; C17-C18-Si19-C20 -174°; C2 on C3 axial; C4 on C3 equatorial; Si19 on C18 equatorial | 0.061
5: C2-C3-C4-C5 -123°; C4-C5-C6-C7 -6°; C17-C18-Si19-C20 -175°; C2 on C3 axial; C4 on C3 equatorial; Si19 on C18 equatorial | 0.078